Calculated tautomers (gas phase, 298.15 K, from a machine-learned potential, ±0.5 kcal/mol):

tautomer A,tautomer B,ΔH (A to B) (kcal/mol),ΔG (A to B) (kcal/mol),B at equilibrium (%)
CC(=O)Oc1ccccc1Br,C=C(O)Oc1ccccc1Br,24.8,25.3,<1
CC(=O)Oc1ccccc1C,C=C(O)Oc1ccccc1C,24.2,24.7,<1
CC(=O)Oc1ccccc1C#N,C=C(O)Oc1ccccc1C#N,25.3,25.8,<1